# Computed conformers (isolated molecules, atoms numbered as in the SMILES, hydrogens last, from a machine-learned potential, ±0.004 eV)

## FC(F)(F)n1nnnc1Oc1ccc2nc3c(cc2n1)CCCC3

| conformer | shape | ΔE (eV) |
| --- | --- | --- |
| 1 | F1-C2-N5-N6 -70°; N8-C9-O10-C11 108°; C9-O10-C11-C12 -176° | 0.000 |
| 2 | F1-C2-N5-N6 -171°; N8-C9-O10-C11 -107°; C9-O10-C11-C12 176° | 0.000 |
| 3 | F1-C2-N5-N6 -50°; N8-C9-O10-C11 -110°; C9-O10-C11-C12 178° | 0.001 |

## CO[C@H]1CCC[C@H]1C(=O)c1ccc2ccnnc2c1

| conformer | shape | ΔE (eV) |
| --- | --- | --- |
| 1 | C1-O2-C3-C4 84°; C6-C7-C8-O9 4°; C7-C8-C10-C11 -166° | 0.000 |
| 2 | C1-O2-C3-C4 68°; C6-C7-C8-O9 25°; C7-C8-C10-C11 171° | 0.039 |
| 3 | C1-O2-C3-C4 157°; C6-C7-C8-O9 13°; C7-C8-C10-C11 -172° | 0.072 |
| 4 | C1-O2-C3-C4 82°; C6-C7-C8-O9 2°; C7-C8-C10-C11 18° | 0.094 |
| 5 | C1-O2-C3-C4 81°; C6-C7-C8-O9 -147°; C7-C8-C10-C11 -154° | 0.116 |

## CCc1c(B(O)OC(C)=O)ccc2c1[C@H]1CCOCC[C@H]21

| conformer | shape | ΔE (eV) |
| --- | --- | --- |
| 1 | C1-C2-C3-C4 86°; C3-C4-B5-O6 -6°; C4-B5-O6-H27 -180°; C4-B5-O7-C8 180°; B5-O7-C8-C9 -180°; hydrogen bond O6-H···O10 1.83 Å | 0.000 |
| 2 | C1-C2-C3-C4 -86°; C3-C4-B5-O6 7°; C4-B5-O6-H27 179°; C4-B5-O7-C8 -179°; B5-O7-C8-C9 -180°; hydrogen bond O6-H···O10 1.83 Å | 0.013 |
| 3 | C1-C2-C3-C4 -88°; C3-C4-B5-O6 -168°; C4-B5-O6-H27 -178°; C4-B5-O7-C8 178°; B5-O7-C8-C9 -179°; hydrogen bond O6-H···O10 1.85 Å | 0.039 |
| 4 | C1-C2-C3-C4 -74°; C3-C4-B5-O6 -36°; C4-B5-O6-H27 -179°; C4-B5-O7-C8 -47°; B5-O7-C8-C9 155° | 0.286 |
| 5 | C1-C2-C3-C4 -71°; C3-C4-B5-O6 -41°; C4-B5-O6-H27 -179°; C4-B5-O7-C8 -16°; B5-O7-C8-C9 -61° | 0.329 |

## NC(=O)c1cccc(S(=O)(=O)NC[N+](=O)[O-])c1

| conformer | shape | ΔE (eV) |
| --- | --- | --- |
| 1 | H18-N1-C2-O3 -8°; N1-C2-C4-C5 -153°; C7-C8-S9-O10 -153°; C8-S9-N12-C13 74°; S9-N12-C13-N14 -82°; hydrogen bond N1-H···O15 2.22 Å | 0.000 |
| 2 | H18-N1-C2-O3 160°; N1-C2-C4-C5 -20°; C7-C8-S9-O10 154°; C8-S9-N12-C13 70°; S9-N12-C13-N14 -84° | 0.104 |
| 3 | H18-N1-C2-O3 9°; N1-C2-C4-C5 -17°; C7-C8-S9-O10 162°; C8-S9-N12-C13 -65°; S9-N12-C13-N14 88° | 0.113 |
| 4 | H18-N1-C2-O3 8°; N1-C2-C4-C5 161°; C7-C8-S9-O10 -34°; C8-S9-N12-C13 91°; S9-N12-C13-N14 77° | 0.161 |
| 5 | H18-N1-C2-O3 8°; N1-C2-C4-C5 160°; C7-C8-S9-O10 -148°; C8-S9-N12-C13 -91°; S9-N12-C13-N14 -77° | 0.165 |

## CC(=O)COc1ccc2ccccc2c1N(C)C

| conformer | shape | ΔE (eV) |
| --- | --- | --- |
| 1 | C1-C2-C4-O5 -24°; C2-C4-O5-C6 -72°; C4-O5-C6-C7 -1°; C14-C15-N16-C17 -115° | 0.000 |
| 2 | C1-C2-C4-O5 -2°; C2-C4-O5-C6 -179°; C4-O5-C6-C7 -61°; C14-C15-N16-C17 122° | 0.070 |
| 3 | C1-C2-C4-O5 -180°; C2-C4-O5-C6 -180°; C4-O5-C6-C7 0°; C14-C15-N16-C17 -115° | 0.102 |

## CC[C@H](N)C(=O)OCC#N

| conformer | shape | ΔE (eV) |
| --- | --- | --- |
| 1 | C1-C2-C3-N4 64°; C2-C3-N4-H17 -71°; C2-C3-C5-O6 113°; C3-C5-O7-C8 176°; C5-O7-C8-C9 -76° | 0.000 |
| 2 | C1-C2-C3-N4 -64°; C2-C3-N4-H17 173°; C2-C3-C5-O6 105°; C3-C5-O7-C8 177°; C5-O7-C8-C9 -172° | 0.019 |